Relaxed molecules: calculated positions (pm); atoms in the order of the SMILES, hydrogens last

{"atoms": ["C", "S", "N", "C", "O", "N", "C", "N", "O", "H", "H", "H", "H", "H", "H", "H"],
 "positions": [[-276.5, 49.1, -43.6], [-149.3, 89.2, -164.7], [-26.9, 150.7, -67.8], [69.9, 78.9, -0.2], [148.3, 136.1, 73.5], [68.1, -55.8, -23.9], [153.2, -154.8, 29.3], [245.2, -110.9, 116.9], [137.7, -269.9, -5.4], [-239.6, -23.8, 28.2], [-311.1, 138.7, 7.0], [-358.7, 5.3, -100.1], [-24.6, 249.3, -47.3], [2.5, -91.3, -91.8], [308.8, -178.9, 153.7], [253.0, -12.2, 136.3]]}

Bonds of each atom but hydrogen, with their lengths:
C1: S2 180.1, H10 108.8, H11 108.6, H12 108.9
S2: C1 180.1, N3 167.8
N3: S2 167.8, C4 138.2, H13 100.7
C4: N3 138.2, O5 121.9, N6 136.8
O5: C4 121.9
N6: C4 136.8, C7 141.0, H14 100.9
C7: N6 141.0, N8 134.4, O9 121.2
N8: C7 134.4, H15 100.1, H16 100.9
O9: C7 121.2

Double bonds: C4=O5, C7=O9

SMILES: CSNC(=O)NC(N)=O

---

{"atoms": ["C", "C", "C", "C", "C", "O", "C", "C", "C", "O", "H", "H", "H", "H", "H", "H", "H", "H"],
 "positions": [[-260.4, 133.0, 130.5], [-193.1, 170.6, 37.5], [-120.4, 222.3, -73.2], [-4.9, 176.5, -124.9], [77.7, 61.3, -81.7], [181.1, 39.0, -142.1], [34.7, -25.8, 33.8], [131.4, -137.8, 58.0], [109.2, -269.9, 0.8], [81.3, -244.3, 139.0], [-317.4, 97.7, 212.9], [-165.0, 309.1, -120.2], [37.3, 228.6, -209.8], [-64.9, -66.0, 14.4], [24.6, 36.2, 123.2], [233.4, -108.9, 80.2], [193.5, -335.1, -17.5], [21.7, -286.6, -60.8]]}

Bonds of each atom but hydrogen, with their lengths:
C1: C2 120.8, H11 106.2
C2: C1 120.8, C3 142.2
C3: C2 142.2, C4 134.6, H12 108.3
C4: C3 134.6, C5 148.2, H13 108.2
C5: C4 148.2, O6 121.8, C7 150.9
O6: C5 121.8
C7: C5 150.9, C8 149.9, H14 109.1, H15 109.3
C8: C7 149.9, C9 145.7, O10 142.9, H16 108.3
C9: C8 145.7, O10 143.3, H17 108.1, H18 108.3
O10: C8 142.9, C9 143.3

Double bonds: C3=C4, C5=O6
Triple bond: C1#C2

SMILES: C#C/C=C\C(=O)C[C@@H]1CO1

---

{"atoms": ["C", "C", "O", "O", "C", "O", "O", "H", "H", "H", "H"],
 "positions": [[15.3, 0.7, 200.1], [-45.9, 19.7, 65.8], [-154.4, 59.9, 38.3], [46.5, -18.7, -32.8], [6.1, -7.3, -159.2], [88.3, -41.9, -245.7], [43.0, -29.0, -377.7], [106.1, 60.3, 207.2], [43.1, -103.7, 212.7], [-55.8, 30.6, 276.3], [-92.2, 29.5, -185.0]]}

Bonds of each atom but hydrogen, with their lengths:
C1: C2 148.8, H8 108.8, H9 108.8, H10 108.4
C2: C1 148.8, O3 118.9, O4 140.5
O3: C2 118.9
O4: C2 140.5, C5 133.2
C5: O4 133.2, O6 124.2, H11 108.1
O6: C5 124.2, O7 140.2
O7: O6 140.2

Double bonds: C2=O3, C5=O6

SMILES: CC(=O)O/C=[O+]/[O-]

---

{"atoms": ["O", "C", "C", "C", "C", "C", "Br", "C", "C", "H", "H", "H", "H", "H", "H", "H", "H", "H", "H", "H"],
 "positions": [[283.4, -2.5, 167.8], [248.5, -5.9, 52.4], [110.4, 28.3, 3.3], [55.9, -86.9, -81.8], [-82.3, -52.7, -136.4], [-179.5, -12.1, -27.0], [-226.2, -169.4, 81.8], [-123.3, 97.4, 62.0], [15.1, 63.8, 116.4], [319.8, -36.9, -26.5], [122.9, 115.2, -63.0], [123.9, -108.7, -164.2], [49.3, -176.9, -20.1], [-73.7, 32.8, -204.4], [-122.8, -135.9, -193.8], [-275.0, 17.5, -69.3], [-192.6, 118.6, 143.4], [-117.0, 187.7, 0.4], [8.7, -20.7, 185.2], [54.5, 147.6, 173.7]]}

Bonds of each atom but hydrogen, with their lengths:
O1: C2 120.6
C2: O1 120.6, C3 150.5, H10 110.8
C3: C2 150.5, C4 153.2, C9 152.1, H11 110.0
C4: C3 153.2, C5 152.5, H12 109.0, H13 109.3
C5: C4 152.5, C6 151.9, H14 109.6, H15 108.9
C6: C5 151.9, Br7 196.9, C8 151.9, H16 108.6
Br7: C6 196.9
C8: C6 151.9, C9 152.5, H17 109.0, H18 109.5
C9: C3 152.1, C8 152.5, H19 109.2, H20 108.9

Double bond: O1=C2

SMILES: O=C[C@H]1CC[C@@H](Br)CC1

---

{"atoms": ["C", "C", "C", "O", "C", "O", "C", "C", "C", "O", "C", "C", "C", "C", "H", "H", "H", "H", "H", "H", "H", "H", "H", "H", "H", "H", "H", "H", "H", "H"],
 "positions": [[250.1, -206.3, -116.4], [127.9, -161.8, -144.3], [43.3, -87.9, -45.7], [14.5, 44.7, -97.0], [99.1, 142.0, -60.7], [196.9, 125.8, 7.8], [54.0, 275.7, -113.9], [-6.1, 360.4, -4.2], [42.8, 359.9, 133.2], [-78.0, 290.8, 97.4], [-90.6, -152.9, -22.2], [-180.8, -94.9, 88.9], [-218.3, -239.7, 127.3], [-91.6, -287.8, 53.1], [295.4, -187.6, -20.0], [308.0, -261.3, -189.2], [83.4, -179.2, -241.7], [97.0, -76.8, 48.5], [-19.7, 260.5, -192.4], [140.6, 327.0, -155.7], [-55.8, 450.1, -39.5], [125.7, 295.6, 159.5], [27.6, 448.0, 194.3], [-145.1, -160.5, -116.4], [-260.2, -26.9, 59.4], [-120.5, -47.1, 166.2], [-308.7, -272.1, 76.0], [-227.2, -263.8, 233.0], [-97.6, -379.0, -6.0], [-6.1, -294.9, 120.4]]}

Bonds of each atom but hydrogen, with their lengths:
C1: C2 133.0, H15 108.1, H16 108.1
C2: C1 133.0, C3 149.5, H17 108.5
C3: C2 149.5, O4 145.1, C11 150.7, H18 109.0
O4: C3 145.1, C5 133.9
C5: O4 133.9, O6 120.5, C7 150.8
O6: C5 120.5
C7: C5 150.8, C8 151.1, H19 108.7, H20 109.0
C8: C7 151.1, C9 145.8, O10 142.6, H21 108.5
C9: C8 145.8, O10 143.7, H22 108.2, H23 108.3
O10: C8 142.6, C9 143.7
C11: C3 150.7, C12 154.4, C14 154.5, H24 109.1
C12: C11 154.4, C13 154.4, H25 108.6, H26 109.1
C13: C12 154.4, C14 154.5, H27 108.9, H28 108.8
C14: C11 154.5, C13 154.5, H29 108.8, H30 109.0

Double bonds: C1=C2, C5=O6

SMILES: C=C[C@@H](OC(=O)C[C@@H]1CO1)C1CCC1

---

{"atoms": ["C", "C", "C", "C", "C", "C", "C", "C", "H", "H", "H", "H", "H", "H", "H", "H", "H", "H", "H", "H"],
 "positions": [[-34.4, -274.9, 218.7], [66.1, -194.3, 143.4], [35.8, -98.7, 54.4], [136.2, -21.9, -17.2], [108.9, 73.5, -107.6], [-28.5, 113.0, -148.9], [-112.6, 198.6, -57.4], [-56.5, 256.1, -184.3], [-21.2, -381.5, 199.5], [-23.6, -260.5, 326.3], [-135.9, -247.3, 190.4], [170.8, -215.4, 163.0], [-68.2, -76.2, 34.0], [239.8, -44.5, 5.2], [191.6, 124.9, -155.3], [-83.1, 38.8, -205.8], [-67.4, 229.0, 35.8], [-218.7, 179.2, -53.0], [-124.6, 276.3, -265.5], [25.7, 325.6, -175.3]]}

Bonds of each atom but hydrogen, with their lengths:
C1: C2 149.2, H9 109.1, H10 109.1, H11 108.9
C2: C1 149.2, C3 134.1, H12 108.6
C3: C2 134.1, C4 145.3, H13 108.3
C4: C3 145.3, C5 134.2, H14 108.4
C5: C4 134.2, C6 148.8, H15 108.4
C6: C5 148.8, C7 150.9, C8 150.0, H16 108.3
C7: C6 150.9, C8 150.2, H17 108.0, H18 107.9
C8: C6 150.0, C7 150.2, H19 107.9, H20 108.0

Double bonds: C2=C3, C4=C5

SMILES: C/C=C/C=C\C1CC1

---

{"atoms": ["C", "C", "C", "C", "C", "C", "C", "C", "C", "C", "C", "F", "F", "F", "C", "C", "H", "H", "H", "H", "H", "H", "H", "H", "H", "H", "H"],
 "positions": [[-221.9, 104.8, -198.0], [-253.8, 233.9, -193.0], [-187.2, 336.7, -105.5], [-80.3, 283.0, -22.0], [7.3, 234.7, 45.5], [111.7, 169.3, 124.7], [111.4, 19.9, 101.5], [35.9, -64.0, 183.3], [32.6, -200.8, 160.0], [104.9, -254.4, 53.9], [101.5, -402.6, 32.2], [-24.1, -449.3, 30.2], [164.9, -468.5, 130.4], [159.1, -438.7, -82.8], [180.3, -171.9, -28.4], [183.1, -35.0, -4.3], [-274.8, 37.3, -263.6], [-142.6, 64.3, -136.6], [-333.9, 272.0, -255.4], [-147.3, 416.8, -168.3], [-262.6, 383.7, -41.9], [209.1, 210.5, 97.8], [96.1, 190.4, 230.5], [-20.7, -22.2, 265.3], [-26.1, -265.5, 223.6], [236.1, -214.0, -110.6], [241.2, 29.5, -68.7]]}

Bonds of each atom but hydrogen, with their lengths:
C1: C2 133.1, H17 108.0, H18 108.2
C2: C1 133.1, C3 150.5, H19 108.4
C3: C2 150.5, C4 145.9, H20 109.3, H21 109.3
C4: C3 145.9, C5 120.7
C5: C4 120.7, C6 146.5
C6: C5 146.5, C7 151.2, H22 109.1, H23 109.0
C7: C6 151.2, C8 139.4, C16 139.1
C8: C7 139.4, C9 138.8, H24 108.0
C9: C8 138.8, C10 139.1, H25 108.1
C10: C9 139.1, C11 149.8, C15 138.8
C11: C10 149.8, F12 134.0, F13 134.2, F14 133.6
F12: C11 134.0
F13: C11 134.2
F14: C11 133.6
C15: C10 138.8, C16 139.0, H26 107.9
C16: C7 139.1, C15 139.0, H27 108.1

Double bond: C1=C2
Triple bond: C4#C5
Aromatic bonds: C7:C8, C7:C16, C8:C9, C9:C10, C10:C15, C15:C16

SMILES: C=CCC#CCc1ccc(C(F)(F)F)cc1

---

{"atoms": ["C", "C", "O", "C", "C", "C", "C", "O", "P", "C", "C", "H", "H", "H", "H", "H", "H", "H", "H", "H", "H", "H", "H", "H", "H", "H"],
 "positions": [[-213.6, -315.7, 155.6], [-143.2, -228.9, 54.4], [-195.3, -199.1, -51.0], [-3.8, -183.4, 91.3], [63.8, -96.2, -13.5], [-3.2, 39.8, -32.4], [-0.7, 125.2, 89.7], [77.7, 111.6, 181.4], [78.9, 129.4, -175.3], [235.5, 186.3, -98.0], [-13.9, 288.4, -177.9], [-316.2, -332.8, 124.7], [-161.6, -411.3, 163.5], [-210.9, -269.3, 254.2], [-8.4, -132.2, 187.7], [55.6, -273.6, 109.4], [64.0, -147.9, -109.4], [167.6, -81.0, 16.4], [-106.6, 27.1, -65.0], [-74.0, 207.7, 92.0], [299.3, 100.7, -76.5], [220.8, 243.1, -6.2], [287.4, 248.9, -170.7], [-119.1, 268.6, -197.9], [24.9, 348.3, -260.2], [-4.8, 346.3, -86.1]]}

Bonds of each atom but hydrogen, with their lengths:
C1: C2 150.8, H12 108.5, H13 109.1, H14 109.0
C2: C1 150.8, O3 121.3, C4 151.2
O3: C2 121.3
C4: C2 151.2, C5 152.2, H15 109.2, H16 109.5
C5: C4 152.2, C6 152.8, H17 108.9, H18 109.1
C6: C5 152.8, C7 149.0, P9 187.6, H19 109.2
C7: C6 149.0, O8 121.4, H20 110.4
O8: C7 121.4
P9: C6 187.6, C10 183.7, C11 184.1
C10: P9 183.7, H21 108.9, H22 108.9, H23 109.1
C11: P9 184.1, H24 108.9, H25 108.9, H26 108.9

Double bonds: C2=O3, C7=O8

SMILES: CC(=O)CC[C@@H](C=O)P(C)C